Bond dissociation enthalpies (computed, gas phase, 298.15 K, some bonds left out, from a machine-learned potential, ±0.5 kcal/mol)

**CC(C)Cc1cccs1**

bond: radicals formed | bond dissociation enthalpy (kcal/mol)
- C-C: [CH3] + C[CH]Cc1cccs1 | 89.1
- C-C: C[CH]C + [CH2]c1cccs1 | 74.0
- C-C: [CH2]C(C)C + [c]1cccs1 | 108.8
- C-H: [CH2]C(C)Cc1cccs1 + [H] | 101.9
- C-H: C[C](C)Cc1cccs1 + [H] | 97.4
- C-H: CC(C)[CH]c1cccs1 + [H] | 85.4
- C-H: CC(C)Cc1[c]ccs1 + [H] | 115.3
- C-H: CC(C)Cc1c[c]cs1 + [H] | 115.2
- C-H: CC(C)Cc1cc[c]s1 + [H] | 117.5

**c1n[nH]c2c1SCCCCC2**

- C-H: [c]1n[nH]c2c1SCCCCC2 + [H] | 117.7
- N-H: C1=N[N]C2=C1SCCCCC2 + [H] | 97.2
- C-H: [CH]1CCCCc2[nH]ncc2S1 + [H] | 93.1
- C-H: [CH]1CCCc2[nH]ncc2SC1 + [H] | 94.0
- C-H: [CH]1CCSc2cn[nH]c2CC1 + [H] | 96.0
- C-H: [CH]1CCCSc2cn[nH]c2C1 + [H] | 97.3
- C-H: [CH]1CCCCSc2cn[nH]c21 + [H] | 89.1

**Cc1ccc2cc(N)oc2c1**

- C-C: [CH3] + Nc1cc2cc[c]cc2o1 | 103.2
- C-N: Cc1ccc2c[c]oc2c1 + [NH2] | 112.5
- C-H: [CH2]c1ccc2cc(N)oc2c1 + [H] | 88.1
- C-H: Cc1[c]cc2cc(N)oc2c1 + [H] | 112.8
- C-H: Cc1c[c]c2cc(N)oc2c1 + [H] | 113.2
- C-H: Cc1ccc2[c]c(N)oc2c1 + [H] | 120.8
- N-H: Cc1ccc2cc([NH])oc2c1 + [H] | 79.0
- C-H: Cc1[c]c2oc(N)cc2cc1 + [H] | 114.7

**C#CCS(=O)(=O)O**

- C-C: [C]#C + [CH2]S(=O)(=O)O | 125.1
- C-S: C#C[CH2] + O=[S](=O)O | 64.6
- O-S: C#CC[S](=O)=O + [OH] | 90.5
- C-H: [C]#CCS(=O)(=O)O + [H] | 134.3
- C-H: C#C[CH]S(=O)(=O)O + [H] | 91.9
- O-H: C#CCS([O])(=O)=O + [H] | 109.5

**Cc1ccc(C(C=O)C=CN)cc1**

- C-C: [CH3] + NC=CC(C=O)c1cc[c]cc1 | 103.5
- C-C: Cc1cc[c]cc1 + NC=C[CH]C=O | 74.7
- C-C: Cc1ccc([CH]C=CN)cc1 + [CH]=O | 61.2
- C-C: Cc1ccc([CH]C=O)cc1 + [CH]=CN | 86.0
- C-N: [CH]=CC(C=O)c1ccc(C)cc1 + [NH2] | 105.5
- C-H: [CH2]c1ccc(C(C=O)C=CN)cc1 + [H] | 92.4
- C-H: Cc1c[c]c(C(C=O)C=CN)cc1 + [H] | 112.0
- C-H: Cc1ccc([C](C=O)C=CN)cc1 + [H] | 69.6
- C-H: Cc1ccc(C([C]=O)C=CN)cc1 + [H] | 90.2
- C-H: Cc1ccc(C([C]=CN)C=O)cc1 + [H] | 112.9
- C-H: Cc1ccc(C(C=O)C=[C]N)cc1 + [H] | 107.9
- N-H: Cc1ccc(C(C=O)C=C[NH])cc1 + [H] | 88.9

**CC(=O)OCOC(=O)CC(N)=O**

- C-C: [CH3] + NC(=O)CC(=O)OCO[C]=O | 95.9
- C-O: C[C]=O + NC(=O)CC(=O)OC[O] | 96.4
- C-O: CC([O])=O + [CH2]OC(=O)CC(N)=O | 89.7
- C-O: [CH2]OC(C)=O + NC(=O)CC([O])=O | 91.8
- C-O: CC(=O)OC[O] + NC(=O)C[C]=O | 97.3
- C-C: CC(=O)OCO[C]=O + [CH2]C(N)=O | 90.6
- C-C: [CH2]C(=O)OCOC(C)=O + N[C]=O | 83.6
- C-N: CC(=O)OCOC(=O)C[C]=O + [NH2] | 101.0
- C-H: [CH2]C(=O)OCOC(=O)CC(N)=O + [H] | 98.6
- C-H: CC(=O)O[CH]OC(=O)CC(N)=O + [H] | 101.0
- C-H: CC(=O)OCOC(=O)[CH]C(N)=O + [H] | 92.9
- N-H: CC(=O)OCOC(=O)CC([NH])=O + [H] | 114.4